## Isomers of C3H7F, computed (gas phase, 298.15 K, machine-learned potential, ±0.009 eV)

isomer,relative enthalpy (eV)
CC(C)F,0.000
CCCF,0.214